# Electron affinities of radicals (computed, isolated molecules, 298.15 K, ±0.5 kcal/mol)

radical: anion, electron affinity (kcal/mol)
[CH2]S(=O)(=O)C1CCSCN1: [CH2-]S(=O)(=O)C1CCSCN1, 56.7
CS(=O)(=O)C1CCSC[N]1: CS(=O)(=O)C1CCSC[N-]1, 50.8
[O]CC1CCCC(O)O1: [O-]CC1CCCC(O)O1, 47.6
[O]C1CCCC(CO)O1: [O-]C1CCCC(CO)O1, 60.4
[CH2]C(=O)Oc1cnccc1CC: [CH2-]C(=O)Oc1cnccc1CC, 53.5
O=Cc1cccc(C(=O)[CH]c2ccccc2)c1: O=Cc1cccc(C(=O)[CH-]c2ccccc2)c1, 58.5
[C]#Cc1cc(C(=O)O)cc(C(C)(C)C)n1: [C-]#Cc1cc(C(=O)O)cc(C(C)(C)C)n1, 82.9
C#Cc1cc(C([O])=O)cc(C(C)(C)C)n1: C#Cc1cc(C(=O)[O-])cc(C(C)(C)C)n1, 92.5
CCCC([O])=CCc1ccccc1: CCCC([O-])=CCc1ccccc1, 46.3